Computed positions (Å), a relaxed molecule. Atoms in the order of the SMILES, hydrogens last

atom	x (Å)	y (Å)	z (Å)
C1	-3.402	-1.794	-0.683
C2	-2.006	-1.399	-1.082
O3	-1.798	-0.542	-1.915
C4	-0.861	-2.114	-0.381
C5	-0.905	-1.957	1.114
C6	-0.188	-1.091	1.847
C7	0.768	-0.079	1.376
C8	1.880	0.220	2.170
C9	2.812	1.159	1.746
C10	2.639	1.817	0.535
C11	1.525	1.553	-0.262
C12	1.357	2.261	-1.593
N13	0.012	2.373	-2.130
C14	0.597	0.614	0.174
H15	-3.522	-2.876	-0.743
H16	-3.574	-1.506	0.354
H17	-4.124	-1.299	-1.325
H18	0.073	-1.743	-0.794
H19	-0.952	-3.176	-0.623
H20	-1.558	-2.635	1.649
H21	-0.288	-1.165	2.925
H22	2.014	-0.288	3.115
H23	3.669	1.384	2.366
H24	3.363	2.555	0.212
H25	1.966	1.743	-2.337
H26	1.777	3.264	-1.506
H27	-0.602	2.812	-1.456
H28	-0.383	1.462	-2.332
H29	-0.286	0.443	-0.422

Bonds of each atom but hydrogen, with their lengths:
C1: C2 1.505, H15 1.090, H16 1.090, H17 1.086
C2: C1 1.505, O3 1.213, C4 1.521
O3: C2 1.213
C4: C2 1.521, C5 1.504, H18 1.087, H19 1.093
C5: C4 1.504, C6 1.342, H20 1.083
C6: C5 1.342, C7 1.470, H21 1.085
C7: C6 1.470, C8 1.399, C14 1.398
C8: C7 1.399, C9 1.389, H22 1.081
C9: C8 1.389, C10 1.389, H23 1.081
C10: C9 1.389, C11 1.395, H24 1.083
C11: C10 1.395, C12 1.517, C14 1.390
C12: C11 1.517, N13 1.453, H25 1.092, H26 1.091
N13: C12 1.453, H27 1.012, H28 1.013
C14: C7 1.398, C11 1.390, H29 1.079

Double bonds: C2=O3, C5=C6
Aromatic bonds: C7:C8, C7:C14, C8:C9, C9:C10, C10:C11, C11:C14

SMILES: CC(=O)C/C=C\c1cccc(CN)c1